Distorted molecules, calculated positions (Å), displacements from the relaxed shape (Å), forces (eV/Å, ±0.009) and work on the way back, half of force times distance (eV). Atoms in the order of the SMILES, hydrogens last

N[C@H]1CO[C@@H](N[N+](=O)[O-])C1

19
positions, displacements, forces, work
N 1.05 -1.54 0.24 0.00 0.00 0.00 -0.01 -0.03 -0.03 0.00
C -0.11 -1.09 1.02 0.00 0.00 0.00 0.13 0.01 0.01 0.00
C 0.21 0.25 1.68 0.00 0.00 0.00 2.24 0.26 0.42 0.00
O -0.17 1.27 0.76 0.00 0.00 0.00 0.06 -0.05 0.10 0.00
C -0.79 0.70 -0.38 0.00 0.00 0.00 -0.01 0.02 -0.03 0.00
N 0.11 0.59 -1.50 0.00 0.00 0.00 0.04 -0.02 -0.02 0.00
N 0.54 1.80 -2.05 0.00 0.00 0.00 -0.01 0.01 0.01 0.00
O -0.24 2.73 -2.03 0.00 0.00 0.00 0.02 -0.02 0.00 0.00
O 1.64 1.78 -2.56 0.00 0.00 0.00 -0.02 0.01 0.00 0.00
C -1.22 -0.69 0.06 0.00 0.00 0.00 -0.03 -0.01 0.01 0.00
H 0.85 -2.42 -0.21 0.00 0.00 0.00 0.00 -0.01 -0.01 0.00
H 1.85 -1.70 0.85 0.00 0.00 0.00 0.00 0.02 0.02 0.00
H -0.44 -1.82 1.76 0.00 0.00 0.00 -0.01 0.01 0.01 0.00
H -0.37 0.38 2.60 0.00 0.00 0.00 0.11 0.03 0.02 0.00
H 1.37 0.36 1.94 0.10 0.01 0.03 -2.52 -0.25 -0.53 0.14
H -1.61 1.36 -0.67 0.00 0.00 0.00 0.02 -0.02 0.01 0.00
H 0.93 0.02 -1.31 0.00 0.00 0.00 -0.02 0.01 0.00 0.00
H -1.34 -1.37 -0.77 0.00 0.00 0.00 0.00 0.00 0.01 0.00
H -2.17 -0.61 0.60 0.00 0.00 0.00 0.01 0.00 0.00 0.00

Sum of the work: 0.14 eV. Energy above the relaxed shape: 0.16 eV

NC[C@@H]1CC[C@@H](S)CC1

24
positions, displacements, forces, work
N 2.32 -1.84 -1.21 -0.02 0.01 -0.01 1.06 -0.84 -0.48 0.01
C 1.64 -1.69 0.06 -0.01 -0.08 -0.01 2.92 8.06 -2.22 0.33
C 0.47 -0.72 -0.14 0.05 0.02 -0.02 -2.61 -2.30 0.51 0.09
C 0.81 0.62 -0.63 0.03 -0.03 0.01 -0.64 1.50 -0.62 0.04
C -0.46 1.53 -0.83 0.00 0.01 -0.01 -0.27 -4.39 2.05 0.03
C -1.29 1.65 0.45 -0.04 0.02 -0.03 2.03 -1.15 1.66 0.08
S -2.67 2.69 0.24 0.03 -0.01 -0.08 -0.64 1.93 0.87 0.05
C -1.66 0.26 1.09 -0.05 0.01 0.08 1.58 -0.54 -6.13 0.29
C -0.38 -0.61 1.16 -0.01 0.01 -0.02 -0.10 -0.15 1.16 0.01
H 1.78 -2.42 -1.79 0.01 0.02 0.01 -0.83 -0.40 -0.85 0.01
H 3.19 -2.37 -1.15 -0.01 -0.03 -0.10 -0.29 0.52 0.46 0.03
H 2.39 -1.13 0.70 0.04 -0.03 -0.03 -0.80 -0.55 -0.34 0.00
H 1.39 -2.46 0.55 0.04 0.08 -0.03 -2.05 -6.10 3.27 0.33
H -0.25 -1.23 -0.88 -0.03 -0.01 -0.01 0.90 0.59 0.58 0.02
H 1.43 1.10 0.11 -0.03 -0.03 0.03 0.55 0.27 0.21 0.01
H 1.34 0.55 -1.57 0.01 -0.02 0.00 0.21 0.11 -0.03 0.00
H -0.18 2.44 -1.15 0.01 -0.08 0.02 0.75 3.13 -1.27 0.13
H -1.10 1.02 -1.52 0.01 -0.06 0.06 -0.32 0.00 -0.92 0.03
H -0.58 2.11 1.21 0.05 -0.04 -0.01 -1.04 0.13 -0.58 0.03
H -3.37 1.99 -0.61 -0.04 0.03 -0.01 -0.27 -0.76 -0.63 0.00
H -2.30 -0.22 0.23 -0.01 0.01 -0.07 0.61 0.60 1.79 0.06
H -2.20 0.34 1.96 -0.05 0.00 0.00 -1.19 0.20 2.11 -0.03
H -0.71 -1.59 1.56 -0.06 0.03 0.03 0.43 0.27 -0.40 0.01
H 0.25 -0.17 1.95 -0.03 0.02 0.00 0.00 -0.14 -0.20 0.00

Sum of the work: 1.58 eV. Energy above the relaxed shape: 1.45 eV

C=C(C)c1ccc([N+](=O)[O-])[nH]1

19
positions, displacements, forces, work
C 2.55 -0.08 -1.05 0.00 0.00 0.00 0.02 -0.02 0.01 0.00
C 1.30 0.38 -0.90 0.00 0.00 0.00 -0.02 0.02 0.01 0.00
C 0.79 1.56 -1.68 0.00 0.00 0.00 0.01 -0.01 -0.01 0.00
C 0.38 -0.24 0.04 0.00 0.00 0.00 0.07 -0.18 0.10 0.00
C 0.52 -1.32 0.91 0.00 0.00 0.00 0.13 0.06 -0.10 0.00
C -0.69 -1.50 1.59 0.00 0.00 0.00 -0.07 0.13 -0.09 0.00
C -1.54 -0.52 1.12 0.00 0.00 0.00 -0.76 -0.69 0.94 0.00
N -2.95 -0.31 1.56 -0.07 -0.08 0.11 7.59 10.27 -12.30 1.35
O -3.41 0.71 0.86 0.00 0.00 0.00 -0.05 -2.08 1.85 0.00
O -3.43 -0.93 2.30 0.00 0.00 0.00 -6.46 -7.55 9.42 0.00
N -0.90 0.23 0.19 0.00 0.00 0.00 -0.48 0.09 0.15 0.00
H 2.92 -0.92 -0.49 0.00 0.00 0.00 0.00 0.01 -0.01 0.00
H 3.23 0.39 -1.75 0.00 0.00 0.00 0.01 0.00 -0.01 0.00
H 1.57 1.95 -2.34 0.00 0.00 0.00 0.00 0.00 0.00 0.00
H 0.48 2.37 -1.02 0.00 0.00 0.00 0.00 0.01 0.01 0.00
H -0.06 1.28 -2.30 0.00 0.00 0.00 0.00 0.00 0.00 0.00
H 1.42 -1.91 1.03 0.00 0.00 0.00 0.03 -0.01 -0.01 0.00
H -0.93 -2.24 2.34 0.00 0.00 0.00 0.02 -0.03 0.02 0.00
H -1.33 1.00 -0.28 0.00 0.00 0.00 -0.03 -0.02 0.03 0.00

Sum of the work: 1.35 eV. Energy above the relaxed shape: 1.14 eV

CC(=O)C[C@H]1COC(=O)[C@@H]1c1ccc(Cl)cc1

30
positions, displacements, forces, work
C -4.11 -0.43 0.20 0.00 0.00 0.00 0.28 0.17 -0.36 0.00
C -2.82 -0.34 0.98 0.00 0.00 0.00 -0.49 -1.11 1.79 0.00
O -2.80 0.02 2.14 0.00 0.00 0.00 -0.74 1.14 0.83 0.00
C -1.57 -0.90 0.52 -0.02 -0.18 0.27 -0.54 3.94 -7.73 1.39
C -0.30 -0.54 1.08 0.00 0.00 0.00 1.27 -0.77 2.48 0.00
C -0.16 -1.49 2.26 0.00 0.00 0.00 1.02 0.09 0.63 0.00
O 1.25 -1.56 2.53 0.00 0.00 0.00 0.19 -0.11 0.14 0.00
C 1.96 -1.17 1.44 0.00 0.00 0.00 -0.03 -0.04 0.22 0.00
O 3.15 -1.14 1.43 0.00 0.00 0.00 -0.07 0.01 -0.07 0.00
C 0.99 -0.83 0.31 0.00 0.00 0.00 -0.31 -0.07 -0.31 0.00
C 1.46 0.25 -0.61 0.00 0.00 0.00 -0.05 0.02 0.04 0.00
C 1.96 1.45 -0.11 0.00 0.00 0.00 0.00 0.00 0.03 0.00
C 2.35 2.47 -0.96 0.00 0.00 0.00 0.00 0.01 -0.02 0.00
C 2.24 2.29 -2.33 0.00 0.00 0.00 -0.02 -0.03 -0.01 0.00
Cl 2.72 3.56 -3.40 0.00 0.00 0.00 0.00 0.00 0.01 0.00
C 1.75 1.10 -2.86 0.00 0.00 0.00 0.02 0.03 0.07 0.00
C 1.37 0.09 -1.99 0.00 0.00 0.00 -0.02 -0.03 -0.07 0.00
H -4.95 -0.18 0.84 0.00 0.00 0.00 0.10 0.00 0.04 0.00
H -4.23 -1.43 -0.21 0.00 0.00 0.00 0.03 0.01 0.02 0.00
H -4.07 0.26 -0.65 0.00 0.00 0.00 -0.06 0.00 -0.03 0.00
H -1.65 -1.76 -0.08 0.00 0.00 0.00 0.02 -1.60 -0.04 0.00
H -1.50 -0.12 -0.66 0.00 0.00 0.00 -0.40 -1.69 2.48 0.00
H -0.26 0.49 1.45 0.00 0.00 0.00 -0.24 -0.01 -0.10 0.00
H -0.52 -2.49 2.01 0.00 0.00 0.00 0.04 0.04 -0.02 0.00
H -0.66 -1.14 3.16 0.00 0.00 0.00 -0.04 0.02 0.01 0.00
H 0.86 -1.76 -0.26 0.00 0.00 0.00 0.03 -0.01 0.00 0.00
H 2.07 1.59 0.96 0.00 0.00 0.00 0.00 0.00 -0.02 0.00
H 2.75 3.40 -0.57 0.00 0.00 0.00 0.00 0.00 0.00 0.00
H 1.68 0.98 -3.93 0.00 0.00 0.00 -0.01 0.00 -0.03 0.00
H 0.99 -0.84 -2.40 0.00 0.00 0.00 0.00 0.02 0.01 0.00

Sum of the work: 1.39 eV. Energy above the relaxed shape: 1.79 eV